# Bond dissociation enthalpies, calculated (isolated molecules, 298.15 K, from a machine-learned potential, ±0.4 kcal/mol)

## N#CC1=CC1C1CC1

| bond | radicals formed | bond dissociation enthalpy (kcal/mol) |
| --- | --- | --- |
| C-C | [C]#N + [C]1=CC1C1CC1 | 127.5 |
| C-H | N#CC1=CC1C1[CH]C1 + [H] (hydrogen atom) | 109.2 |
| C-H | N#CC1=[C]C1C1CC1 + [H] (hydrogen atom) | 107.7 |
| C-H | N#CC1=CC1[C]1CC1 + [H] (hydrogen atom) | 104.3 |
| C-C | N#CC1=C[CH]1 + [CH]1CC1 | 95.0 |
| C-H | N#CC1=C[C]1C1CC1 + [H] (hydrogen atom) | 88.4 |

## N#CC1=CC1[SiH3]

| bond | radicals formed | bond dissociation enthalpy (kcal/mol) |
| --- | --- | --- |
| C-C | [C]#N + [SiH3]C1[C]=C1 | 128.4 |
| C-H | N#CC1=[C]C1[SiH3] + [H] (hydrogen atom) | 109.8 |
| Si-H | N#CC1=CC1[SiH2] + [H] (hydrogen atom) | 91.5 |
| C-H | N#CC1=C[C]1[SiH3] + [H] (hydrogen atom) | 86.8 |
| C-Si | N#CC1=C[CH]1 + [SiH3] | 78.8 |

## N#CC1C=C1

| bond | radicals formed | bond dissociation enthalpy (kcal/mol) |
| --- | --- | --- |
| C-C | [C]#N + [CH]1C=C1 | 122.0 |
| C-H | N#CC1[C]=C1 + [H] (hydrogen atom) | 111.1 |
| C-H | N#C[C]1C=C1 + [H] (hydrogen atom) | 96.8 |

## N#CCC1=CC1C1CCC1

| bond | radicals formed | bond dissociation enthalpy (kcal/mol) |
| --- | --- | --- |
| C-H | N#CCC1=[C]C1C1CCC1 + [H] (hydrogen atom) | 108.1 |
| C-C | [C]#N + [CH2]C1=CC1C1CCC1 | 103.1 |
| C-H | N#CCC1=CC1C1[CH]CC1 + [H] (hydrogen atom) | 100.4 |
| C-H | N#CCC1=CC1C1C[CH]C1 + [H] (hydrogen atom) | 99.8 |
| C-H | N#CCC1=C[C]1C1CCC1 + [H] (hydrogen atom) | 98.4 |
| C-H | N#CCC1=CC1[C]1CCC1 + [H] (hydrogen atom) | 95.1 |
| C-C | [CH2]C#N + [C]1=CC1C1CCC1 | 91.4 |
| C-C | N#CCC1=C[CH]1 + [CH]1CCC1 | 91.2 |
| C-H | N#C[CH]C1=CC1C1CCC1 + [H] (hydrogen atom) | 80.0 |